# Enthalpies of isomers (calculated, gas phase, 298.15 K)

## C15H29NO2S (±1.2 kJ/mol)

isomer: enthalpy above the lowest of these (kJ/mol)
CCO[C@H]1CCC[C@H](C)[C@@H]2[C@@H]1N(CCO)CC[C@@H]2S: 0
CCO[C@H]1CCC[C@H](C)[C@@H]2[C@H]1N(CCO)CC[C@@H]2S: 7
CCO[C@H]1CCC[C@H](C)[C@H]2[C@@H]1N(CCO)CC[C@H]2S: 11
CCO[C@H]1CCC[C@H](C)[C@H]2[C@H]1N(CCO)CC[C@H]2S: 16

## C12H12O4 (±1.1 kJ/mol)

COc1ccc([C@H](O)/C=C/C(=O)C=O)cc1: 0
COc1ccc([C@H](O)/C=C\C(=O)C=O)cc1: 6

## C11H11ClO3 (±3 kJ/mol)

O=C(/C=C/c1ccc(Cl)cc1)OCCO: 0
CO/C=C/C(=O)OCc1ccc(Cl)cc1: 34
O=C(/C=C/CCl)OCOc1ccccc1: 37

## C9H14O5 (±3 kJ/mol)

CC(C)CC(=O)OC(=O)CCC(=O)O: 0
CC(=O)CCC(OC(C)=O)OC(C)=O: 44
CC(=O)CCC(=O)C[C@H](O)CC(=O)O: 55
COC(=O)[C@H](CCC(C)=O)OC(C)=O: 67
CC(=O)CCC(=O)C[C@H](O)OC(C)=O: 69
CC(=O)CCC(=O)OC(=O)CCCO: 93
COC(=O)[C@H](O)CC(=O)CCC(C)=O: 107
COCCC(=O)OC(=O)CCC(C)=O: 133